# Acidities (calculated, isolated molecules, 298.15 K, from a machine-learned potential, ±0.019 eV)

## C=CCC(F)=NO

{"ion_formed": "C=CCC(F)=N[O-]", "atom": "O", "deprotonation_enthalpy_ev": 15.537}

## O=C1CC(O)CN1

{"ion_formed": "O=C1CC(O)C[N-]1", "atom": "N", "deprotonation_enthalpy_ev": 15.466}
{"ion_formed": "O=C1CC([O-])CN1", "atom": "O", "deprotonation_enthalpy_ev": 15.728}
{"ion_formed": "O=C1[CH-]C(O)CN1", "atom": "C", "deprotonation_enthalpy_ev": 15.813}

## OCc1cnoc1

{"ion_formed": "[O-]Cc1cnoc1", "atom": "O", "deprotonation_enthalpy_ev": 15.866}

## NC(CS)CS

{"ion_formed": "NC(C[S-])CS", "atom": "S", "deprotonation_enthalpy_ev": 14.975}

## CSCC(=O)C(=O)CN

{"ion_formed": "CS[CH-]C(=O)C(=O)CN", "atom": "C", "deprotonation_enthalpy_ev": 14.853}
{"ion_formed": "CSCC(=O)C(=O)[CH-]N", "atom": "C", "deprotonation_enthalpy_ev": 15.043}
{"ion_formed": "CSCC(=O)C(=O)C[NH-]", "atom": "N", "deprotonation_enthalpy_ev": 16.515}

## CCc1nc(C)c[nH]1

{"ion_formed": "CCc1nc(C)c[n-]1", "atom": "N", "deprotonation_enthalpy_ev": 15.225}

## CC#C[SiH2]CCO

{"ion_formed": "CC#C[SiH2]CC[O-]", "atom": "O", "deprotonation_enthalpy_ev": 16.219}

## CC(=NO)C(N)=O

{"ion_formed": "CC(=N[O-])C(N)=O", "atom": "O", "deprotonation_enthalpy_ev": 14.965}
{"ion_formed": "CC(=NO)C([NH-])=O", "atom": "N", "deprotonation_enthalpy_ev": 15.603}